**Conformers of C(=N/[C@@H]1CCCCC[C@@H]2C[C@@H]21)/c1ccncn1, computed (gas phase, atoms numbered as in the SMILES, hydrogens last, ±0.004 eV)**

conformer  shape                                  energy above the lowest (eV)
1          C1-N2-C3-C4 -130°; N2-C1-C12-C13 -41°  0.000
2          C1-N2-C3-C4 -95°; N2-C1-C12-C13 -155°  0.051
3          C1-N2-C3-C4 -110°; N2-C1-C12-C13 48°   0.061
4          C1-N2-C3-C4 -141°; N2-C1-C12-C13 165°  0.066